**Reaction thermochemistry, computed (gas phase, 298.15 K, machine-learned potential, ±3 kJ/mol)**

reaction	heat of reaction (kJ/mol)
NC(=O)n1nncc1F + O -> N + O=C(O)n1nncc1F	25.7
NC(=O)n1nncc1F + O[N+](=O)[O-] -> NC(=O)n1nnc([N+](=O)[O-])c1F + O	-82.6
NC(=O)n1nncc1F + ClCl -> NC(=O)n1nnc(Cl)c1F + Cl	-100.7